# Computed reaction enthalpies from bond strengths (gas phase, 298.15 K, bond dissociation enthalpies in kJ/mol, ±2 kJ/mol)

C=C(C)CC(=S)OC + Cl -> C=C(C)CCl + COC=S: ΔH 48.0 kJ/mol
  broken: C-C in C=C(C)CC(=S)OC 318.7, Cl-H in Cl 431.1
  formed: C-Cl in C=C(C)CCl 298.4, C-H in COC=S 403.4

O=CC1CCN([N+](=O)[O-])CC1 + N -> NC=O + O=[N+]([O-])N1CCCCC1: ΔH -41.3 kJ/mol
  broken: C-C in O=CC1CCN([N+](=O)[O-])CC1 340.5, N-H in N 448.6
  formed: C-N in NC=O 416.0, C-H in O=[N+]([O-])N1CCCCC1 414.4

CC(=O)c1ccc(C(C)C)nn1 + CCl -> CC(=O)c1ccc(C(C)(C)C)nn1 + Cl: ΔH -37.9 kJ/mol
  broken: C-H in CC(=O)c1ccc(C(C)C)nn1 359.0, C-Cl in CCl 349.7
  formed: C-C in CC(=O)c1ccc(C(C)(C)C)nn1 315.5, H-Cl in Cl 431.1

O=C(CF)C[N+](=O)[O-] + [H][H] -> CC(=O)CF + O=[NH+][O-]: ΔH -53.2 kJ/mol
  broken: C-N in O=C(CF)C[N+](=O)[O-] 206.5, H-H in [H][H] 435.4
  formed: C-H in CC(=O)CF 400.6, N-H in O=[NH+][O-] 294.5